**Tautomeric equilibria, calculated (isolated molecules, 298.15 K, ±0.7 kcal/mol)**

{"tautomer_a": "C=C(O)OC1COC(=O)C1OC(F)(F)F", "tautomer_b": "CC(=O)OC1COC(=O)C1OC(F)(F)F", "delta_h_a_to_b_kcal_per_mol": -27.8, "delta_g_a_to_b_kcal_per_mol": -28.8, "b_at_equilibrium": ">99"}
{"tautomer_a": "CC(=O)OC1COC(O)=C1OC(F)(F)F", "tautomer_b": "CC(=O)OC1COC(=O)C1OC(F)(F)F", "delta_h_a_to_b_kcal_per_mol": -21.1, "delta_g_a_to_b_kcal_per_mol": -20.9, "b_at_equilibrium": ">99"}
{"tautomer_a": "C=C(O)OC1COC(O)=C1OC(F)(F)F", "tautomer_b": "CC(=O)OC1COC(=O)C1OC(F)(F)F", "delta_h_a_to_b_kcal_per_mol": -47.4, "delta_g_a_to_b_kcal_per_mol": -48.0, "b_at_equilibrium": ">99"}
{"tautomer_a": "CC(C)(C)C1=C(O)OCC1", "tautomer_b": "CC(C)(C)C1CCOC1=O", "delta_h_a_to_b_kcal_per_mol": -24.9, "delta_g_a_to_b_kcal_per_mol": -24.3, "b_at_equilibrium": ">99"}
{"tautomer_a": "CC(C)C1=C(O)OCC1F", "tautomer_b": "CC(C)C1C(=O)OCC1F", "delta_h_a_to_b_kcal_per_mol": -19.8, "delta_g_a_to_b_kcal_per_mol": -19.0, "b_at_equilibrium": ">99"}